Calculated deprotonation enthalpies of CN1CCC(C=O)CC1 (gas phase, 298.15 K, from a machine-learned potential, ±0.5 kcal/mol)

| ion formed | atom | deprotonation enthalpy (kcal/mol) |
| --- | --- | --- |
| CN1CC[C-](C=O)CC1 | C | 361.9 |